**Isomers of C8H12O (computed, isolated molecules, 298.15 K, machine-learned potential, ±0.19 kcal/mol)**

isomer,relative enthalpy (kcal/mol)
CCC(=O)/C=C\C1CC1,0.0
CCC(=O)/C=C/C1CC1,0.4